## Computed bond dissociation enthalpy by substituent (gas phase, 298.15 K, ±0.5 kcal/mol)

substituent,molecule,product,bond dissociation enthalpy (kcal/mol)
H,CN(C)C1=CCCC1,CN(C)C1=CC[CH]C1 + [H],96.6
ethyl,CCC1CCC=C1N(C)C,CCC1[CH]CC=C1N(C)C + [H],96.7
methoxy,COC1CCC=C1N(C)C,COC1[CH]CC=C1N(C)C + [H],96.9
4-methoxyphenyl,COc1ccc(C2CCC=C2N(C)C)cc1,COc1ccc(C2[CH]CC=C2N(C)C)cc1 + [H],97.1
chloromethyl,CN(C)C1=CCCC1CCl,CN(C)C1=CC[CH]C1CCl + [H],97.6
phenyl,CN(C)C1=CCCC1c1ccccc1,CN(C)C1=CC[CH]C1c1ccccc1 + [H],97.8
fluoro,CN(C)C1=CCCC1F,CN(C)C1=CC[CH]C1F + [H],98.4

substituent,molecule,product,bond dissociation enthalpy (kcal/mol)
ethynyl,C#CC=C=CCF,C#C[C]=C=CCF + [H],83.2
4-aminophenyl,Nc1ccc(C=C=CCF)cc1,Nc1ccc([C]=C=CCF)cc1 + [H],85.2
4-methylphenyl,Cc1ccc(C=C=CCF)cc1,Cc1ccc([C]=C=CCF)cc1 + [H],86.1
vinyl,C=CC=C=CCF,C=C[C]=C=CCF + [H],86.4
ethyl,CCC=C=CCF,CC[C]=C=CCF + [H],88.1
benzyl,FCC=C=CCc1ccccc1,FCC=C=[C]Cc1ccccc1 + [H],88.8
H,C=C=CCF,[CH]=C=CCF + [H],90.6
acetyl,CC(=O)C=C=CCF,CC(=O)[C]=C=CCF + [H],92.1
methylsulfinyl,CS(=O)C=C=CCF,CS(=O)[C]=C=CCF + [H],93.0
carbamoyl,NC(=O)C=C=CCF,NC(=O)[C]=C=CCF + [H],93.3

substituent,molecule,product,bond dissociation enthalpy (kcal/mol)
methoxy,COCOC=O,COCO[C]=O + [H],97.4
amino,NCOC=O,NCO[C]=O + [H],97.8
methylthio,CSCOC=O,CSCO[C]=O + [H],98.2
dimethylphosphino,CP(C)COC=O,CP(C)CO[C]=O + [H],98.2
4-methylphenyl,Cc1ccc(COC=O)cc1,Cc1ccc(CO[C]=O)cc1 + [H],98.6
trimethylsilyl,C[Si](C)(C)COC=O,C[Si](C)(C)CO[C]=O + [H],98.7
cyclopropyl,O=COCC1CC1,O=[C]OCC1CC1 + [H],98.7
4-fluorophenyl,O=COCc1ccc(F)cc1,O=[C]OCc1ccc(F)cc1 + [H],98.9
4-chlorophenyl,O=COCc1ccc(Cl)cc1,O=[C]OCc1ccc(Cl)cc1 + [H],99.0
benzyl,O=COCCc1ccccc1,O=[C]OCCc1ccccc1 + [H],99.1
allyl,C=CCCOC=O,C=CCCO[C]=O + [H],99.1
4-(trifluoromethyl)phenyl,O=COCc1ccc(C(F)(F)F)cc1,O=[C]OCc1ccc(C(F)(F)F)cc1 + [H],99.2
2-oxopropyl,CC(=O)CCOC=O,CC(=O)CCO[C]=O + [H],99.2
4-pyridyl,O=COCc1ccncc1,O=[C]OCc1ccncc1 + [H],99.3
4-cyanophenyl,N#Cc1ccc(COC=O)cc1,N#Cc1ccc(CO[C]=O)cc1 + [H],99.3
4-nitrophenyl,O=COCc1ccc([N+](=O)[O-])cc1,O=[C]OCc1ccc([N+](=O)[O-])cc1 + [H],99.4
hydroxy,O=COCO,O=[C]OCO + [H],99.7
2-hydroxyethyl,O=COCCCO,O=[C]OCCCO + [H],99.8
dihydroxyboryl,O=COCB(O)O,O=[C]OCB(O)O + [H],100.0
trifluoromethyl,O=COCC(F)(F)F,O=[C]OCC(F)(F)F + [H],100.3